## Bond dissociation enthalpies, computed (gas phase, 298.15 K, ±0.5 kcal/mol)

### N#Cc1ccc(F)cc1

{"bond": "C-C", "radicals_formed": "[C]#N + Fc1cc[c]cc1", "bond_dissociation_enthalpy_kcal_per_mol": 134.1}
{"bond": "C-F", "radicals_formed": "N#Cc1cc[c]cc1 + fluorine atom, [F]", "bond_dissociation_enthalpy_kcal_per_mol": 126.5}
{"bond": "C-H", "radicals_formed": "N#Cc1c[c]c(F)cc1 + hydrogen atom, [H]", "bond_dissociation_enthalpy_kcal_per_mol": 116.0}
{"bond": "C-H", "radicals_formed": "N#Cc1[c]cc(F)cc1 + hydrogen atom, [H]", "bond_dissociation_enthalpy_kcal_per_mol": 114.9}

### C=COC(=O)CC

{"bond": "C-H", "radicals_formed": "[CH]=COC(=O)CC + hydrogen atom, [H]", "bond_dissociation_enthalpy_kcal_per_mol": 114.1}
{"bond": "C-H", "radicals_formed": "C=[C]OC(=O)CC + hydrogen atom, [H]", "bond_dissociation_enthalpy_kcal_per_mol": 112.8}
{"bond": "C-H", "radicals_formed": "[CH2]CC(=O)OC=C + hydrogen atom, [H]", "bond_dissociation_enthalpy_kcal_per_mol": 101.9}
{"bond": "C-O", "radicals_formed": "vinyl radical, [CH]=C + CCC([O])=O", "bond_dissociation_enthalpy_kcal_per_mol": 100.7}
{"bond": "C-C", "radicals_formed": "C=CO[C]=O + ethyl radical, [CH2]C", "bond_dissociation_enthalpy_kcal_per_mol": 93.8}
{"bond": "C-H", "radicals_formed": "C=COC(=O)[CH]C + hydrogen atom, [H]", "bond_dissociation_enthalpy_kcal_per_mol": 93.2}
{"bond": "C-C", "radicals_formed": "[CH2]C(=O)OC=C + methyl radical, [CH3]", "bond_dissociation_enthalpy_kcal_per_mol": 86.5}
{"bond": "C-O", "radicals_formed": "C=C[O] + CC[C]=O", "bond_dissociation_enthalpy_kcal_per_mol": 76.3}

### C#CCC1CCC=C1F

{"bond": "C-H", "radicals_formed": "[C]#CCC1CCC=C1F + hydrogen atom, [H]", "bond_dissociation_enthalpy_kcal_per_mol": 133.3}
{"bond": "C-F", "radicals_formed": "C#CCC1[C]=CCC1 + fluorine atom, [F]", "bond_dissociation_enthalpy_kcal_per_mol": 127.8}
{"bond": "C-C", "radicals_formed": "[C]#C + [CH2]C1CCC=C1F", "bond_dissociation_enthalpy_kcal_per_mol": 125.9}
{"bond": "C-H", "radicals_formed": "C#CCC1CC[C]=C1F + hydrogen atom, [H]", "bond_dissociation_enthalpy_kcal_per_mol": 116.4}
{"bond": "C-H", "radicals_formed": "C#CCC1[CH]CC=C1F + hydrogen atom, [H]", "bond_dissociation_enthalpy_kcal_per_mol": 97.5}
{"bond": "C-H", "radicals_formed": "C#C[CH]C1CCC=C1F + hydrogen atom, [H]", "bond_dissociation_enthalpy_kcal_per_mol": 90.1}
{"bond": "C-H", "radicals_formed": "C#CCC1C[CH]C=C1F + hydrogen atom, [H]", "bond_dissociation_enthalpy_kcal_per_mol": 86.2}
{"bond": "C-H", "radicals_formed": "C#CC[C]1CCC=C1F + hydrogen atom, [H]", "bond_dissociation_enthalpy_kcal_per_mol": 84.4}
{"bond": "C-C", "radicals_formed": "C#C[CH2] + FC1=CCC[CH]1", "bond_dissociation_enthalpy_kcal_per_mol": 64.0}

### COC(=S)CCF

{"bond": "C-F", "radicals_formed": "[CH2]CC(=S)OC + fluorine atom, [F]", "bond_dissociation_enthalpy_kcal_per_mol": 112.9}
{"bond": "C-H", "radicals_formed": "COC(=S)C[CH]F + hydrogen atom, [H]", "bond_dissociation_enthalpy_kcal_per_mol": 100.1}
{"bond": "C-H", "radicals_formed": "[CH2]OC(=S)CCF + hydrogen atom, [H]", "bond_dissociation_enthalpy_kcal_per_mol": 99.6}
{"bond": "C-O", "radicals_formed": "methoxy radical, C[O] + FCC[C]=S", "bond_dissociation_enthalpy_kcal_per_mol": 96.1}
{"bond": "C-C", "radicals_formed": "CO[C]=S + [CH2]CF", "bond_dissociation_enthalpy_kcal_per_mol": 89.9}
{"bond": "C-H", "radicals_formed": "COC(=S)[CH]CF + hydrogen atom, [H]", "bond_dissociation_enthalpy_kcal_per_mol": 89.3}
{"bond": "C-C", "radicals_formed": "[CH2]C(=S)OC + [CH2]F", "bond_dissociation_enthalpy_kcal_per_mol": 80.8}
{"bond": "C-O", "radicals_formed": "methyl radical, [CH3] + [O]C(=S)CCF", "bond_dissociation_enthalpy_kcal_per_mol": 63.4}

### O=[N+]([O-])CSC[N+](=O)[O-]

{"bond": "C-H", "radicals_formed": "O=[N+]([O-])[CH]SC[N+](=O)[O-] + hydrogen atom, [H]", "bond_dissociation_enthalpy_kcal_per_mol": 93.7}
{"bond": "C-S", "radicals_formed": "[CH2][N+](=O)[O-] + O=[N+]([O-])C[S]", "bond_dissociation_enthalpy_kcal_per_mol": 73.1}
{"bond": "C-N", "radicals_formed": "O=[N+][O-] + [CH2]SC[N+](=O)[O-]", "bond_dissociation_enthalpy_kcal_per_mol": 52.4}

### CSc1cc(F)ccn1

{"bond": "C-F", "radicals_formed": "CSc1c[c]ccn1 + fluorine atom, [F]", "bond_dissociation_enthalpy_kcal_per_mol": 126.2}
{"bond": "C-H", "radicals_formed": "CSc1cc(F)[c]cn1 + hydrogen atom, [H]", "bond_dissociation_enthalpy_kcal_per_mol": 116.6}
{"bond": "C-H", "radicals_formed": "CSc1[c]c(F)ccn1 + hydrogen atom, [H]", "bond_dissociation_enthalpy_kcal_per_mol": 116.2}
{"bond": "C-H", "radicals_formed": "CSc1cc(F)c[c]n1 + hydrogen atom, [H]", "bond_dissociation_enthalpy_kcal_per_mol": 108.0}
{"bond": "C-H", "radicals_formed": "[CH2]Sc1cc(F)ccn1 + hydrogen atom, [H]", "bond_dissociation_enthalpy_kcal_per_mol": 94.9}
{"bond": "C-S", "radicals_formed": "C[S] + Fc1c[c]ncc1", "bond_dissociation_enthalpy_kcal_per_mol": 84.8}
{"bond": "C-S", "radicals_formed": "methyl radical, [CH3] + Fc1ccnc([S])c1", "bond_dissociation_enthalpy_kcal_per_mol": 74.8}

### C1SCC2CCC2CS1

{"bond": "C-H", "radicals_formed": "[CH]1CC2CSCSCC12 + hydrogen atom, [H]", "bond_dissociation_enthalpy_kcal_per_mol": 99.4}
{"bond": "C-H", "radicals_formed": "C1SC[C]2CCC2CS1 + hydrogen atom, [H]", "bond_dissociation_enthalpy_kcal_per_mol": 94.7}
{"bond": "C-H", "radicals_formed": "[CH]1SCSCC2CCC12 + hydrogen atom, [H]", "bond_dissociation_enthalpy_kcal_per_mol": 93.3}
{"bond": "C-H", "radicals_formed": "[CH]1SCC2CCC2CS1 + hydrogen atom, [H]", "bond_dissociation_enthalpy_kcal_per_mol": 88.1}